## Computed conformers of C[C@@H](C[C@H](F)c1cc(C(F)F)ncn1)c1ccc(/C=N\O)cc1 (gas phase, atoms numbered as in the SMILES, hydrogens last, machine-learned potential, ±0.1 kcal/mol)

| conformer | shape | energy above the lowest (kcal/mol) |
| --- | --- | --- |
| 1 | C1-C2-C3-C4 179°; C2-C3-C4-F5 44°; C3-C4-C6-C7 118°; C7-C8-C9-F10 104°; C1-C2-C15-C16 117° | 0.00 |
| 2 | C1-C2-C3-C4 -175°; C2-C3-C4-F5 48°; C3-C4-C6-C7 115°; C7-C8-C9-F10 115°; C1-C2-C15-C16 114° | 0.19 |
| 3 | C1-C2-C3-C4 54°; C2-C3-C4-F5 178°; C3-C4-C6-C7 61°; C7-C8-C9-F10 115°; C1-C2-C15-C16 169° | 3.32 |
| 4 | C1-C2-C3-C4 -174°; C2-C3-C4-F5 -167°; C3-C4-C6-C7 97°; C7-C8-C9-F10 -87°; C1-C2-C15-C16 121° | 3.56 |
| 5 | C1-C2-C3-C4 -173°; C2-C3-C4-F5 -167°; C3-C4-C6-C7 96°; C7-C8-C9-F10 -78°; C1-C2-C15-C16 -57° | 3.63 |